Computed acidities (gas phase, 298.15 K, from a machine-learned potential, ±0.4 kcal/mol)

CCC(C)CCS

ion formed,atom,deprotonation enthalpy (kcal/mol)
CCC(C)CC[S-],S,352.8

C#Cc1c[nH]c(N)n1

ion formed,atom,deprotonation enthalpy (kcal/mol)
C#Cc1c[n-]c(N)n1,N,340.7
C#Cc1c[nH]c([NH-])n1,N,356.8
[C-]#Cc1c[nH]c(N)n1,C,377.9